Conformers, computed (isolated molecules, atoms numbered as in the SMILES, hydrogens last, ±0.4 kJ/mol)

FC/C=N\CCl:

conformer  shape                                 relative energy (kJ/mol)
1          F1-C2-C3-N4 -156°; C3-N4-C5-Cl6 -58°  0.0
2          F1-C2-C3-N4 10°; C3-N4-C5-Cl6 173°    10.0

11
FC/C=N\CCl conformer 1, 0.0 kJ/mol
F -1.8555 -1.6340 0.8462
C -0.9096 -0.9951 0.0640
C 0.1318 -0.4188 0.9806
N 0.9170 0.5576 0.7739
C 0.8348 1.2859 -0.4659
Cl 1.0822 0.2743 -1.9329
H -0.4710 -1.7253 -0.6142
H -1.4117 -0.2271 -0.5236
H 0.1964 -0.9120 1.9471
H -0.1363 1.7669 -0.5777
H 1.6219 2.0276 -0.4974

11
FC/C=N\CCl conformer 2, 10.0 kJ/mol
F 0.9243 -1.4335 -0.0439
C 1.3602 -0.2537 -0.6076
C 0.3198 0.8294 -0.5948
N -0.8095 0.8958 -0.0259
C -1.3068 -0.1828 0.7891
Cl -2.8250 0.3288 1.5783
H 1.6513 -0.4558 -1.6393
H 2.2431 0.0837 -0.0606
H 0.6184 1.6995 -1.1793
H -0.6259 -0.4544 1.5884
H -1.5499 -1.0570 0.1956

O=CC/C=C\C(=O)CC(F)(F)F:

conformer  shape                                                                                    relative energy (kJ/mol)
1          O1-C2-C3-C4 1°; C2-C3-C4-C5 174°; C4-C5-C6-O7 6°; C5-C6-C8-C9 71°; C6-C8-C9-F10 53°      0.0
2          O1-C2-C3-C4 -1°; C2-C3-C4-C5 -174°; C4-C5-C6-O7 -3°; C5-C6-C8-C9 75°; C6-C8-C9-F10 176°  0.1
3          O1-C2-C3-C4 -1°; C2-C3-C4-C5 177°; C4-C5-C6-O7 2°; C5-C6-C8-C9 178°; C6-C8-C9-F10 -179°  1.5
4          O1-C2-C3-C4 -119°; C2-C3-C4-C5 -85°; C4-C5-C6-O7 19°; C5-C6-C8-C9 70°; C6-C8-C9-F10 54°  3.1
5          O1-C2-C3-C4 9°; C2-C3-C4-C5 75°; C4-C5-C6-O7 -7°; C5-C6-C8-C9 -74°; C6-C8-C9-F10 66°     3.2

19
O=CC/C=C\C(=O)CC(F)(F)F conformer 1, 0.0 kJ/mol
O 1.4002 3.5648 -1.7676
C 0.8253 2.6813 -2.3547
C 0.4975 1.3341 -1.7679
C 0.9422 1.1860 -0.3513
C 0.6880 0.1470 0.4582
C -0.0911 -1.0368 0.0517
O -0.4856 -1.2171 -1.0840
C -0.3853 -2.0805 1.1218
C -1.3948 -1.6126 2.1394
F -2.5165 -1.1802 1.5587
F -1.7276 -2.6062 2.9686
F -0.9265 -0.6094 2.8934
H 0.4997 2.8242 -3.3991
H 0.9458 0.5675 -2.4069
H -0.5758 1.1573 -1.8748
H 1.5186 2.0146 0.0413
H 1.0535 0.1712 1.4751
H 0.5228 -2.3424 1.6636
H -0.7903 -2.9627 0.6345

19
O=CC/C=C\C(=O)CC(F)(F)F conformer 2, 0.1 kJ/mol
O 0.7496 3.3604 2.5407
C 1.2002 3.2140 1.4310
C 0.9415 2.0203 0.5510
C 0.0744 0.9917 1.1964
C -0.2326 -0.2167 0.7020
C 0.2649 -0.7277 -0.5885
O 0.9514 -0.0709 -1.3471
C -0.0916 -2.1640 -0.9506
C -1.5283 -2.3242 -1.3782
F -1.7691 -3.5799 -1.7677
F -2.3849 -2.0479 -0.3856
F -1.8337 -1.5210 -2.3989
H 1.8540 3.9844 0.9878
H 1.9023 1.6030 0.2395
H 0.5029 2.3777 -0.3857
H -0.3313 1.2690 2.1615
H -0.8740 -0.8703 1.2764
H 0.0685 -2.8271 -0.1015
H 0.5359 -2.4707 -1.7827

19
O=CC/C=C\C(=O)CC(F)(F)F conformer 3, 1.5 kJ/mol
O -1.8935 -2.1739 3.3264
C -0.8542 -1.5612 3.3048
C -0.2773 -0.8952 2.0843
C -1.1137 -1.0804 0.8622
C -0.8797 -0.5478 -0.3456
C 0.2666 0.3316 -0.6525
O 1.1243 0.6166 0.1572
C 0.2900 0.8611 -2.0766
C 1.4363 1.7872 -2.3852
F 1.3512 2.2018 -3.6602
F 2.6198 1.1924 -2.2454
F 1.4251 2.8766 -1.6181
H -0.2503 -1.4527 4.2218
H 0.7382 -1.2724 1.9334
H -0.1233 0.1635 2.3097
H -1.9879 -1.7069 0.9893
H -1.5679 -0.7582 -1.1545
H -0.6389 1.3951 -2.2787
H 0.3354 0.0227 -2.7722

19
O=CC/C=C\C(=O)CC(F)(F)F conformer 4, 3.1 kJ/mol
O -3.7729 2.0835 0.4750
C -2.6460 1.6572 0.4805
C -1.9611 1.0823 -0.7450
C -1.5900 -0.3466 -0.4961
C -0.4769 -0.8003 0.1010
C 0.6225 0.0656 0.5720
O 0.4961 1.2576 0.7708
C 1.9678 -0.6006 0.8241
C 2.6527 -1.0361 -0.4467
F 2.7789 -0.0233 -1.3077
F 1.9814 -2.0099 -1.0752
F 3.8775 -1.5029 -0.1898
H -2.0335 1.6540 1.3956
H -1.0677 1.6819 -0.9212
H -2.6461 1.1629 -1.5849
H -2.3130 -1.0856 -0.8194
H -0.3318 -1.8678 0.1961
H 1.8462 -1.4860 1.4473
H 2.6156 0.1141 1.3234

CN(C)[C@@H]1CO[C@@H]2O[C@@H](O)NC[C@@]2(N)C1:

conformer  shape                                                                                                                                                                                                                                                      relative energy (kJ/mol)
1          C1-N2-C4-C5 -41°; O8-C9-O10-H27 164°; C12-C13-N14-H31 162°; N2 on C4 axial; O8 on C7 equatorial; C12 on C13 equatorial; N14 on C13 axial; O6 on C7 equatorial; O10 on C9 axial; N14 on C13 axial; C15 on C13 equatorial; hydrogen bond N14-H···N2 2.09 Å   0.0
2          C1-N2-C4-C5 -39°; O8-C9-O10-H27 -47°; C12-C13-N14-H31 163°; N2 on C4 axial; O8 on C7 equatorial; C12 on C13 equatorial; N14 on C13 axial; O6 on C7 equatorial; O10 on C9 axial; N14 on C13 axial; C15 on C13 equatorial; hydrogen bond N14-H···N2 2.09 Å   1.3
3          C1-N2-C4-C5 176°; O8-C9-O10-H27 -56°; C12-C13-N14-H31 -174°; N2 on C4 axial; O8 on C7 equatorial; C12 on C13 equatorial; N14 on C13 axial; O6 on C7 equatorial; O10 on C9 axial; N14 on C13 axial; C15 on C13 equatorial; hydrogen bond N14-H···N2 2.24 Å  1.9
4          C1-N2-C4-C5 63°; O8-C9-O10-H27 -56°; C12-C13-N14-H31 -156°; hydrogen bond N14-H···N11 2.28 Å                                                                                                                                                               20.3

CN(C)[C@@H]1CO[C@@H]2O[C@H](O)NC[C@@]2(N)C1:

conformer  shape                                                                                                                                                                                                                         relative energy (kJ/mol)
1          C1-N2-C4-C5 -179°; O8-C9-O10-H27 40°; C12-C13-N14-H31 -92°                                                                                                                                                                    0.0
2          C1-N2-C4-C5 -174°; O8-C9-O10-H27 37°; C12-C13-N14-H31 102°; N2 on C4 axial; O8 on C7 equatorial; C12 on C13 equatorial; N14 on C13 axial; O6 on C7 equatorial; O10 on C9 equatorial; N14 on C13 axial; C15 on C13 equatorial  0.5
3          C1-N2-C4-C5 -77°; O8-C9-O10-H27 -63°; C12-C13-N14-H31 -46°                                                                                                                                                                    1.9
4          C1-N2-C4-C5 64°; O8-C9-O10-H27 40°; C12-C13-N14-H31 -88°                                                                                                                                                                      3.0
5          C1-N2-C4-C5 -76°; O8-C9-O10-H27 40°; C12-C13-N14-H31 -88°                                                                                                                                                                     3.4

CC(=O)N1CN[C@@H](CN[C@@H](C)c2nnccc2C#N)[C@@H](CCO)C1:

conformer  shape                                                                                                                            relative energy (kJ/mol)
1          C1-C2-N4-C5 18°; N6-C7-C8-N9 178°; C7-C8-N9-C10 175°; C8-N9-C10-C11 161°; N9-C10-C12-N13 130°; hydrogen bond O23-H···O3 1.92 Å   0.0
2          C1-C2-N4-C5 -1°; N6-C7-C8-N9 -63°; C7-C8-N9-C10 -160°; C8-N9-C10-C11 174°; N9-C10-C12-N13 -55°; hydrogen bond O23-H···N6 1.90 Å  0.7
3          C1-C2-N4-C5 -17°; N6-C7-C8-N9 -137°; C7-C8-N9-C10 174°; C8-N9-C10-C11 56°; N9-C10-C12-N13 117°; hydrogen bond O23-H···N9 1.99 Å  9.9
4          C1-C2-N4-C5 171°; N6-C7-C8-N9 -74°; C7-C8-N9-C10 65°; C8-N9-C10-C11 154°; N9-C10-C12-N13 -34°                                    13.3
5          C1-C2-N4-C5 -17°; N6-C7-C8-N9 -67°; C7-C8-N9-C10 93°; C8-N9-C10-C11 160°; N9-C10-C12-N13 126°                                    16.4

CC(=O)N1CN[C@@H](CN[C@H](C)c2nnccc2C#N)[C@@H](CCO)C1:

conformer  shape                                                                                                                              relative energy (kJ/mol)
1          C1-C2-N4-C5 12°; N6-C7-C8-N9 -179°; C7-C8-N9-C10 -173°; C8-N9-C10-C11 -64°; N9-C10-C12-N13 104°; hydrogen bond O23-H···N19 2.22 Å  0.0
2          C1-C2-N4-C5 -22°; N6-C7-C8-N9 -63°; C7-C8-N9-C10 -79°; C8-N9-C10-C11 -59°; N9-C10-C12-N13 105°; hydrogen bond O23-H···N6 1.88 Å    5.4
3          C1-C2-N4-C5 15°; N6-C7-C8-N9 176°; C7-C8-N9-C10 55°; C8-N9-C10-C11 -172°; N9-C10-C12-N13 -123°; hydrogen bond N9-H···O23 2.21 Å    7.6
4          C1-C2-N4-C5 16°; N6-C7-C8-N9 -63°; C7-C8-N9-C10 -172°; C8-N9-C10-C11 -172°; N9-C10-C12-N13 66°                                     7.7
5          C1-C2-N4-C5 -175°; N6-C7-C8-N9 -71°; C7-C8-N9-C10 -172°; C8-N9-C10-C11 -173°; N9-C10-C12-N13 30°                                   13.2